# Calculated vibrations (gas phase, harmonic)

## C=C(C)[C@H]1C(=O)N[C@H]1O, C6H9NO2

Vibrational wavenumbers, cm⁻¹: 65, 93, 147, 169, 198, 304, 357, 413, 435, 463, 513, 540, 603, 686, 719, 786, 844, 928, 938, 958, 975, 1034, 1056, 1080, 1138, 1157, 1197, 1241, 1298, 1308, 1378, 1391, 1417, 1454, 1458, 1490, 1504, 1700, 1857, 3032, 3081, 3095, 3120, 3131, 3146, 3238, 3616, 3765
Zero-point energy: 92.2 kcal/mol
Entropy at 298.15 K (vibrations below 60 cm^-1 counted as 60): 389.9 J/(mol K)
Rotational constants (GHz): 2.227, 1.561, 1.109

## C=C(C)[C@H]1C(=O)N[C@@H]1O, C6H9NO2

Vibrational wavenumbers, cm⁻¹: 50, 94, 151, 188, 215, 277, 346, 373, 434, 462, 477, 542, 588, 676, 702, 755, 894, 914, 934, 968, 979, 1036, 1066, 1090, 1124, 1172, 1185, 1239, 1292, 1302, 1368, 1398, 1421, 1445, 1458, 1486, 1506, 1704, 1857, 3033, 3050, 3100, 3130, 3136, 3155, 3241, 3609, 3814
Zero-point energy: 92.1 kcal/mol
Entropy at 298.15 K (vibrations below 60 cm^-1 counted as 60): 391.8 J/(mol K)
Rotational constants (GHz): 2.139, 1.490, 0.991

## O=C[C@H](/C=C/c1cccs1)B(O)O, C8H9BO3S

Vibrational wavenumbers, cm⁻¹: 20, 39, 45, 84, 85, 114, 192, 211, 260, 287, 324, 397, 414, 445, 514, 569, 584, 591, 643, 669, 690, 707, 752, 766, 787, 823, 858, 874, 914, 948, 977, 1027, 1063, 1078, 1099, 1102, 1134, 1163, 1217, 1234, 1263, 1329, 1337, 1363, 1398, 1420, 1457, 1477, 1565, 1700, 1746, 2956, 2994, 3137, 3146, 3209, 3227, 3256, 3707, 3850
Zero-point energy: 101.8 kcal/mol
Entropy at 298.15 K (vibrations below 60 cm^-1 counted as 60): 481.9 J/(mol K)
Rotational constants (GHz): 1.673, 0.286, 0.270

## O=C[C@H](/C=C\c1cccs1)B(O)O, C8H9BO3S

Vibrational wavenumbers, cm⁻¹: 30, 44, 68, 80, 113, 141, 196, 205, 248, 272, 385, 412, 465, 504, 527, 553, 590, 595, 635, 659, 677, 709, 728, 757, 769, 801, 849, 873, 918, 958, 992, 1001, 1026, 1050, 1067, 1088, 1102, 1143, 1201, 1242, 1280, 1301, 1350, 1368, 1415, 1438, 1453, 1477, 1555, 1676, 1769, 2968, 3019, 3154, 3184, 3210, 3227, 3256, 3814, 3850
Zero-point energy: 102.1 kcal/mol
Entropy at 298.15 K (vibrations below 60 cm^-1 counted as 60): 473.3 J/(mol K)
Rotational constants (GHz): 1.319, 0.447, 0.389

## C#C[C@H]1CC[C@](F)(N(C(C)=O)C(=O)n2cnnn2)NC1, C11H13FN6O2

Vibrational wavenumbers, cm⁻¹: 35, 45, 67, 72, 76, 106, 126, 136, 163, 176, 188, 205, 218, 239, 270, 313, 320, 361, 392, 426, 451, 454, 485, 506, 525, 540, 572, 586, 628, 651, 654, 657, 712, 719, 751, 780, 816, 854, 880, 893, 929, 955, 963, 980, 1001, 1017, 1021, 1062, 1071, 1092, 1100, 1105, 1147, 1162, 1200, 1209, 1232, 1235, 1280, 1291, 1300, 1309, 1331, 1348, 1360, 1380, 1397, 1409, 1429, 1440, 1476, 1492, 1496, 1502, 1511, 1521, 1537, 1787, 1807, 2175, 3014, 3043, 3058, 3065, 3083, 3109, 3116, 3144, 3159, 3179, 3303, 3462, 3545
Zero-point energy: 157.8 kcal/mol
Entropy at 298.15 K (vibrations below 60 cm^-1 counted as 60): 573.6 J/(mol K)
Rotational constants (GHz): 0.561, 0.253, 0.202

## CP(C)[C@H]1[C@H](O)CCCC[C@]1(F)[C@@H](Br)Oc1ccccc1, C16H23BrFO2P

Vibrational wavenumbers, cm⁻¹: 24, 30, 44, 56, 82, 105, 128, 129, 154, 167, 178, 199, 204, 208, 221, 247, 249, 252, 264, 282, 290, 298, 314, 340, 356, 381, 419, 438, 471, 498, 513, 531, 566, 623, 633, 656, 692, 701, 720, 729, 756, 764, 807, 822, 832, 841, 858, 870, 891, 895, 900, 904, 926, 949, 972, 979, 999, 1006, 1015, 1025, 1045, 1060, 1073, 1091, 1102, 1126, 1146, 1156, 1171, 1178, 1196, 1202, 1230, 1248, 1258, 1278, 1282, 1294, 1317, 1326, 1329, 1334, 1354, 1359, 1379, 1384, 1398, 1407, 1422, 1428, 1441, 1464, 1471, 1475, 1478, 1483, 1488, 1492, 1498, 1502, 1532, 1640, 1651, 3010, 3018, 3026, 3028, 3031, 3039, 3047, 3060, 3064, 3076, 3087, 3104, 3107, 3118, 3121, 3128, 3160, 3185, 3192, 3203, 3211, 3222, 3830
Zero-point energy: 229.7 kcal/mol
Entropy at 298.15 K (vibrations below 60 cm^-1 counted as 60): 638.8 J/(mol K)
Rotational constants (GHz): 0.314, 0.181, 0.146